Electron affinities of radicals (computed, isolated molecules, 298.15 K, machine-learned potential, ±1.9 kJ/mol):

radical	anion	electron affinity (kJ/mol)
CC(C)CC([O])CCl	CC(C)CC([O-])CCl	238
COc1coc([NH])c1	COc1coc([NH-])c1	124
[O]c1ncccc1F	[O-]c1ncccc1F	278
[N-]=[N+]=CC(=O)[CH]C(F)F	[N-]=[N+]=CC(=O)[CH-]C(F)F	264